## Computed effects of one substituent (isolated molecules, 298.15 K, ±2 kJ/mol)

### Bond dissociation enthalpy

substituent	molecule	product	bond dissociation enthalpy (kJ/mol)
methoxy	C=CCCOC(=O)COC	C=CCC[O] + COC[C]=O	414.9
phenyl	C=CCCOC(=O)Cc1ccccc1	C=CCC[O] + O=[C]Cc1ccccc1	424.1
ethynyl	C#CCC(=O)OCCC=C	C#CC[C]=O + C=CCC[O]	419.0
acetyl	C=CCCOC(=O)CC(C)=O	C=CCC[O] + CC(=O)C[C]=O	418.4
carbamoyl	C=CCCOC(=O)CC(N)=O	C=CCC[O] + NC(=O)C[C]=O	425.6
oxiranyl	C=CCCOC(=O)CC1CO1	C=CCC[O] + O=[C]CC1CO1	421.6
H	C=CCCOC(C)=O	C=CCC[O] + C[C]=O	418.3

substituent	molecule	product	bond dissociation enthalpy (kJ/mol)
methylsulfonyl	CS(=O)(=O)c1ccc(N[N+](=O)[O-])cc1	CS(=O)(=O)c1[c]cc(N[N+](=O)[O-])cc1 + [H]	480.3
dimethylamino	CN(C)c1ccc(N[N+](=O)[O-])cc1	CN(C)c1[c]cc(N[N+](=O)[O-])cc1 + [H]	467.1
phenyl	O=[N+]([O-])Nc1ccc(-c2ccccc2)cc1	O=[N+]([O-])Nc1c[c]c(-c2ccccc2)cc1 + [H]	472.9
nitro	O=[N+]([O-])Nc1ccc([N+](=O)[O-])cc1	O=[N+]([O-])Nc1c[c]c([N+](=O)[O-])cc1 + [H]	485.3
cyano	N#Cc1ccc(N[N+](=O)[O-])cc1	N#Cc1[c]cc(N[N+](=O)[O-])cc1 + [H]	481.1
H	O=[N+]([O-])Nc1ccccc1 (nitroaminobenzene)	O=[N+]([O-])Nc1c[c]ccc1 + [H]	473.6
fluoro	O=[N+]([O-])Nc1ccc(F)cc1	O=[N+]([O-])Nc1c[c]c(F)cc1 + [H]	484.2
acetyl	CC(=O)c1ccc(N[N+](=O)[O-])cc1	CC(=O)c1[c]cc(N[N+](=O)[O-])cc1 + [H]	469.8

### Proton affinity

substituent	molecule	product	proton affinity (kJ/mol)
benzyl	N#CC(O)(CCc1ccccc1)C(N)=O	[NH+]#CC(O)(CCc1ccccc1)C(N)=O	816.7
acetamido	CC(=O)NCC(O)(C#N)C(N)=O	CC(=O)NCC(O)(C#[NH+])C(N)=O	808.8
methyl	CCC(O)(C#N)C(N)=O	CCC(O)(C#[NH+])C(N)=O	783.0
H	CC(O)(C#N)C(N)=O	CC(O)(C#[NH+])C(N)=O	784.2
acetyl	CC(=O)CC(O)(C#N)C(N)=O	CC(=O)CC(O)(C#[NH+])C(N)=O	805.6
trifluoromethoxy	N#CC(O)(COC(F)(F)F)C(N)=O	[NH+]#CC(O)(COC(F)(F)F)C(N)=O	770.6